Calculated bond lengths and angles (isolated molecules, atoms numbered as in the SMILES, hydrogens last):

Nc1ccc(C(=S)CCO)cc1

bond	length (Å)
N1-C2	1.380
C2:C3	1.398
C3:C4	1.384
C4:C5	1.403
C5-C6	1.466
C6=S7	1.645
C6-C8	1.506
C8-C9	1.535
C9-O10	1.409
C5:C11	1.405
C11:C12	1.378
C12:C2	1.402

angle	value (degrees)
N1-C2-C3	120.8
N1-C2-C12	120.6
C3-C2-C12	118.6
C2-C3-C4	120.5
C3-C4-C5	121.6
C4-C5-C6	121.8
C4-C5-C11	117.3
C6-C5-C11	120.9
C5-C6-S7	122.7
C5-C6-C8	118.5
S7-C6-C8	118.7
C6-C8-C9	111.0
C8-C9-O10	112.7
C5-C11-C12	121.6

Nc1ccc(C(=S)COc2ccccc2)cc1

bond	length (Å)
N1-C2	1.382
C2:C3	1.402
C3:C4	1.379
C4:C5	1.404
C5-C6	1.459
C6=S7	1.637
C6-C8	1.522
C8-O9	1.415
O9-C10	1.366
C10:C11	1.395
C11:C12	1.385
C12:C13	1.394
C13:C14	1.387
C14:C15	1.395
C5:C16	1.404
C16:C17	1.383
C17:C2	1.398
C15:C10	1.391

angle	value (degrees)
N1-C2-C3	120.5
N1-C2-C17	120.7
C3-C2-C17	118.8
C2-C3-C4	120.4
C3-C4-C5	121.4
C4-C5-C6	120.5
C4-C5-C16	117.8
C6-C5-C16	121.8
C5-C6-S7	123.9
C5-C6-C8	118.6
S7-C6-C8	117.5
C6-C8-O9	115.3
C8-O9-C10	117.5
O9-C10-C11	115.2

Nc1ccc(CC(=S)CCO)cc1

bond	length (Å)
N1-C2	1.395
C2:C3	1.395
C3:C4	1.390
C4:C5	1.392
C5-C6	1.512
C6-C7	1.507
C7=S8	1.630
C7-C9	1.505
C9-C10	1.534
C10-O11	1.409
C5:C12	1.395
C12:C13	1.386
C13:C2	1.398

angle	value (degrees)
N1-C2-C3	120.7
N1-C2-C13	120.6
C3-C2-C13	118.6
C2-C3-C4	120.4
C3-C4-C5	121.2
C4-C5-C6	121.9
C4-C5-C12	118.1
C6-C5-C12	120.0
C5-C6-C7	109.3
C6-C7-S8	121.4
C6-C7-C9	115.9
S8-C7-C9	122.6
C7-C9-C10	112.8
C9-C10-O11	113.1

Nc1ccc(CC(=S)S)cc1

bond	length (Å)
N1-C2	1.396
C2:C3	1.397
C3:C4	1.387
C4:C5	1.394
C5-C6	1.510
C6-C7	1.515
C7=S8	1.625
C7-S9	1.744
C5:C10	1.392
C10:C11	1.388
C11:C2	1.395

angle	value (degrees)
N1-C2-C3	120.6
N1-C2-C11	120.7
C3-C2-C11	118.7
C2-C3-C4	120.5
C3-C4-C5	121.0
C4-C5-C6	120.5
C4-C5-C10	118.3
C6-C5-C10	121.2
C5-C6-C7	110.6
C6-C7-S8	123.4
C6-C7-S9	111.9
S8-C7-S9	124.7
C5-C10-C11	121.1
C10-C11-C2	120.4

Nc1ccc(CC(=S)c2ccc(N)cc2)cc1

bond	length (Å)
N1-C2	1.399
C2:C3	1.396
C3:C4	1.387
C4:C5	1.394
C5-C6	1.514
C6-C7	1.514
C7=S8	1.640
C7-C9	1.467
C9:C10	1.404
C10:C11	1.379
C11:C12	1.402
C12-N13	1.383
C12:C14	1.397
C14:C15	1.384
C5:C16	1.392
C16:C17	1.389
C17:C2	1.394
C15:C9	1.403

angle	value (degrees)
N1-C2-C3	120.7
N1-C2-C17	120.7
C3-C2-C17	118.5
C2-C3-C4	120.7
C3-C4-C5	121.1
C4-C5-C6	121.2
C4-C5-C16	117.9
C6-C5-C16	120.9
C5-C6-C7	113.0
C6-C7-S8	118.9
C6-C7-C9	117.9
S8-C7-C9	123.2
C7-C9-C10	121.1
C7-C9-C15	121.5

Nc1ccc(CC(=S)c2ccco2)cc1

bond	length (Å)
N1-C2	1.398
C2:C3	1.397
C3:C4	1.387
C4:C5	1.395
C5-C6	1.513
C6-C7	1.511
C7=S8	1.636
C7-C9	1.443
C9:C10	1.370
C10:C11	1.419
C11:C12	1.361
C12:O13	1.350
C5:C14	1.392
C14:C15	1.389
C15:C2	1.395
O13:C9	1.371

angle	value (degrees)
N1-C2-C3	120.5
N1-C2-C15	120.8
C3-C2-C15	118.6
C2-C3-C4	120.5
C3-C4-C5	121.1
C4-C5-C6	120.1
C4-C5-C14	118.2
C6-C5-C14	121.7
C5-C6-C7	110.3
C6-C7-S8	122.0
C6-C7-C9	116.9
S8-C7-C9	121.1
C7-C9-C10	132.8
C7-C9-O13	117.8